**Tautomeric equilibria, computed (isolated molecules, 298.15 K, from a machine-learned potential, ±3 kJ/mol)**

tautomer A: tautomer B; ΔH (A to B) (kJ/mol); ΔG (A to B) (kJ/mol)
NC(S)C(=O)OCC(F)(F)F: NC(S)=C(O)OCC(F)(F)F; 93.5; 91.0
NC(S)C(=O)OCC(F)(F)F: NC(=S)C(O)OCC(F)(F)F; 22.5; 24.4
NC(S)C(=O)OCC(F)(F)F: N=C(S)C(O)OCC(F)(F)F; 67.9; 67.9
O=c1cc(S)oc2ccccc12: Oc1cc(=S)oc2ccccc12; 3.0; 7.9
NC(=O)c1cccc(C(=O)OCC(=O)O)c1: N=C(O)c1cccc(C(=O)OC=C(O)O)c1; 151.9; 154.4
NC(=O)c1cccc(C(=O)OCC(=O)O)c1: NC(=O)c1cccc(C(=O)OC=C(O)O)c1; 103.1; 103.9
NC(=O)c1cccc(C(=O)OCC(=O)O)c1: N=C(O)c1cccc(C(=O)OCC(=O)O)c1; 49.3; 50.7
NCC(N)C(=O)OCS: N=C(CN)C(O)OCS; 75.3; 76.0
NCC(N)C(=O)OCS: NCC(N)=C(O)OCS; 93.5; 93.3
NCC(N)C(=O)OCS: N=CC(N)C(O)OCS; 81.0; 80.9
NCC(N)C(=O)OCS: NC=C(N)C(O)OCS; 81.1; 79.2
C=CC(NC(=O)c1ccccc1)C(F)(F)F: C=CC(N=C(O)c1ccccc1)C(F)(F)F; 53.3; 54.2
NC(=O)C1CCC(c2ccncc2)C1=O: NC(O)=C1CCC(c2ccncc2)=C1O; 96.5; 95.3
NC(=O)C1CCC(c2ccncc2)C1=O: N=C(O)C1CCC(c2ccncc2)=C1O; 77.1; 78.3
NC(=O)C1CCC(c2ccncc2)C1=O: N=C(O)C1CCC(c2ccncc2)C1=O; 56.1; 57.0
NC(=O)C1CCC(c2ccncc2)C1=O: NC(O)=C1CCC(=C2C=CNC=C2)C1=O; 66.7; 66.1
OCNc1nnc(SC(F)F)cc1C(F)(F)F: OCN=c1[nH]nc(SC(F)F)cc1C(F)(F)F; 44.5; 43.8